## Torsional profiles of CS(=O)(=O)c1ccc(F)cc1 (calculated, gas phase, the rest relaxed at each angle, atoms numbered as in the SMILES, hydrogens last, from a machine-learned potential, ±0.004 eV)

C1-S2-C5-C6 angle (degrees)	energy (eV)
0	0.180
60	0.044
120	0.039
180	0.181
240	0.039
300	0.044